Reaction enthalpies from bond strengths (computed, gas phase, 298.15 K, bond dissociation enthalpies in kJ/mol, from a machine-learned potential, ±2 kJ/mol)

NC(=O)C1CCCC([N+](=O)[O-])O1 + O → O=C(O)C1CCCC([N+](=O)[O-])O1 + N: ΔH 14 kJ/mol
  broken: C-N in NC(=O)C1CCCC([N+](=O)[O-])O1 422, O-H in O 496
  formed: C-O in O=C(O)C1CCCC([N+](=O)[O-])O1 455, N-H in N 449

CC(=O)CCCCCOC(C)=O + C → CCC(C)=O + CCCCOC(C)=O: ΔH 10 kJ/mol
  broken: C-C in CC(=O)CCCCCOC(C)=O 351, C-H in C 438
  formed: C-C in CCC(C)=O 354, C-H in CCCCOC(C)=O 425

C#Cc1nccc([N+](=O)[O-])n1 + S → C#CS + O=[N+]([O-])c1ccncn1: ΔH 28 kJ/mol
  broken: C-C in C#Cc1nccc([N+](=O)[O-])n1 560, S-H in S 380
  formed: C-S in C#CS 450, C-H in O=[N+]([O-])c1ccncn1 462